Conformers, calculated (gas phase, atoms numbered as in the SMILES, hydrogens last, ±0.4 kJ/mol)

O=C(C[C@@H]1C[C@@H](C(F)(F)F)O[C@H]1C(F)F)[C@@H]1CC[C@@H]2CCC[C@@H]21

| conformer | shape | relative energy (kJ/mol) |
| --- | --- | --- |
| 1 | O1-C2-C3-C4 8°; C2-C3-C4-C5 57°; C5-C6-C7-F8 55°; O11-C12-C13-F14 -66°; O1-C2-C16-C17 14° | 0.00 |
| 2 | O1-C2-C3-C4 10°; C2-C3-C4-C5 56°; C5-C6-C7-F8 52°; O11-C12-C13-F14 70°; O1-C2-C16-C17 15° | 0.43 |
| 3 | O1-C2-C3-C4 6°; C2-C3-C4-C5 55°; C5-C6-C7-F8 58°; O11-C12-C13-F14 -175°; O1-C2-C16-C17 17° | 0.50 |
| 4 | O1-C2-C3-C4 4°; C2-C3-C4-C5 -178°; C5-C6-C7-F8 56°; O11-C12-C13-F14 63°; O1-C2-C16-C17 10° | 2.01 |
| 5 | O1-C2-C3-C4 -2°; C2-C3-C4-C5 -176°; C5-C6-C7-F8 179°; O11-C12-C13-F14 -55°; O1-C2-C16-C17 -1° | 8.46 |

O=C(C[C@@H]1C[C@@H](C(F)(F)F)O[C@H]1C(F)F)[C@H]1CC[C@@H]2CCC[C@@H]21

| conformer | shape | relative energy (kJ/mol) |
| --- | --- | --- |
| 1 | O1-C2-C3-C4 -14°; C2-C3-C4-C5 -67°; C5-C6-C7-F8 -64°; O11-C12-C13-F14 178°; O1-C2-C16-C17 99° | 0.00 |
| 2 | O1-C2-C3-C4 -5°; C2-C3-C4-C5 -67°; C5-C6-C7-F8 -63°; O11-C12-C13-F14 -66°; O1-C2-C16-C17 -18° | 0.85 |
| 3 | O1-C2-C3-C4 2°; C2-C3-C4-C5 -71°; C5-C6-C7-F8 178°; O11-C12-C13-F14 -168°; O1-C2-C16-C17 -90° | 1.59 |
| 4 | O1-C2-C3-C4 8°; C2-C3-C4-C5 -178°; C5-C6-C7-F8 178°; O11-C12-C13-F14 63°; O1-C2-C16-C17 -93° | 1.90 |
| 5 | O1-C2-C3-C4 8°; C2-C3-C4-C5 -177°; C5-C6-C7-F8 179°; O11-C12-C13-F14 75°; O1-C2-C16-C17 -10° | 3.72 |

O=C(C[C@@H]1C[C@@H](C(F)(F)F)O[C@H]1C(F)F)[C@H]1CC[C@H]2CCC[C@@H]21

| conformer | shape | relative energy (kJ/mol) |
| --- | --- | --- |
| 1 | O1-C2-C3-C4 -9°; C2-C3-C4-C5 64°; C5-C6-C7-F8 174°; O11-C12-C13-F14 72°; O1-C2-C16-C17 -22° | 0.00 |
| 2 | O1-C2-C3-C4 -11°; C2-C3-C4-C5 -64°; C5-C6-C7-F8 -68°; O11-C12-C13-F14 72°; O1-C2-C16-C17 -26° | 1.14 |
| 3 | O1-C2-C3-C4 108°; C2-C3-C4-C5 -63°; C5-C6-C7-F8 173°; O11-C12-C13-F14 71°; O1-C2-C16-C17 -5° | 5.13 |
| 4 | O1-C2-C3-C4 -4°; C2-C3-C4-C5 -176°; C5-C6-C7-F8 58°; O11-C12-C13-F14 73°; O1-C2-C16-C17 -29° | 5.44 |

C=C/C=C(\C(=C)C)C(=O)O

| conformer | shape | relative energy (kJ/mol) |
| --- | --- | --- |
| 1 | C1-C2-C3-C4 -178°; C3-C4-C5-C6 63°; C3-C4-C8-O9 -178°; C4-C8-O10-H20 -179° | 0.00 |
| 2 | C1-C2-C3-C4 179°; C3-C4-C5-C6 -67°; C3-C4-C8-O9 -3°; C4-C8-O10-H20 -179° | 1.30 |
| 3 | C1-C2-C3-C4 -179°; C3-C4-C5-C6 -98°; C3-C4-C8-O9 -8°; C4-C8-O10-H20 -4° | 14.20 |
| 4 | C1-C2-C3-C4 31°; C3-C4-C5-C6 72°; C3-C4-C8-O9 178°; C4-C8-O10-H20 -180° | 20.55 |

COC/C=N/C(=O)CCOC

| conformer | shape | relative energy (kJ/mol) |
| --- | --- | --- |
| 1 | C1-O2-C3-C4 -68°; O2-C3-C4-N5 134°; C4-N5-C6-O7 -71°; N5-C6-C8-C9 -110°; C6-C8-C9-O10 61° | 0.00 |
| 2 | C1-O2-C3-C4 68°; O2-C3-C4-N5 -141°; C4-N5-C6-O7 56°; N5-C6-C8-C9 43°; C6-C8-C9-O10 58° | 0.20 |
| 3 | C1-O2-C3-C4 68°; O2-C3-C4-N5 -138°; C4-N5-C6-O7 61°; N5-C6-C8-C9 52°; C6-C8-C9-O10 48° | 0.88 |
| 4 | C1-O2-C3-C4 72°; O2-C3-C4-N5 -135°; C4-N5-C6-O7 53°; N5-C6-C8-C9 178°; C6-C8-C9-O10 -179° | 4.49 |

COC/C=N\C(=O)CCOC

| conformer | shape | relative energy (kJ/mol) |
| --- | --- | --- |
| 1 | C1-O2-C3-C4 -72°; O2-C3-C4-N5 143°; C4-N5-C6-O7 73°; N5-C6-C8-C9 139°; C6-C8-C9-O10 -66° | 0.00 |
| 2 | C1-O2-C3-C4 -180°; O2-C3-C4-N5 163°; C4-N5-C6-O7 74°; N5-C6-C8-C9 143°; C6-C8-C9-O10 -67° | 0.01 |
| 3 | C1-O2-C3-C4 -75°; O2-C3-C4-N5 128°; C4-N5-C6-O7 -73°; N5-C6-C8-C9 -41°; C6-C8-C9-O10 -57° | 1.28 |
| 4 | C1-O2-C3-C4 -73°; O2-C3-C4-N5 151°; C4-N5-C6-O7 60°; N5-C6-C8-C9 58°; C6-C8-C9-O10 51° | 3.36 |
| 5 | C1-O2-C3-C4 -180°; O2-C3-C4-N5 143°; C4-N5-C6-O7 67°; N5-C6-C8-C9 118°; C6-C8-C9-O10 -57° | 5.19 |